Conformers (computed, isolated molecules, atoms numbered as in the SMILES, hydrogens last, ±0.4 kJ/mol)

C=C[C@H]1[C@@H](NN)[C@]1(C)CN

| conformer | shape | relative energy (kJ/mol) |
| --- | --- | --- |
| 1 | C1-C2-C3-C4 149°; C3-C4-N5-N6 161°; C4-N5-N6-H17 33°; C4-C7-C9-N10 83°; C7-C9-N10-H24 -53° | 0.00 |
| 2 | C1-C2-C3-C4 150°; C3-C4-N5-N6 159°; C4-N5-N6-H17 29°; C4-C7-C9-N10 82°; C7-C9-N10-H24 73° | 0.87 |
| 3 | C1-C2-C3-C4 149°; C3-C4-N5-N6 -86°; C4-N5-N6-H17 82°; C4-C7-C9-N10 -40°; C7-C9-N10-H24 158° | 1.97 |
| 4 | C1-C2-C3-C4 148°; C3-C4-N5-N6 160°; C4-N5-N6-H17 31°; C4-C7-C9-N10 -41°; C7-C9-N10-H24 160° | 3.11 |
| 5 | C1-C2-C3-C4 54°; C3-C4-N5-N6 141°; C4-N5-N6-H17 -30°; C4-C7-C9-N10 82°; C7-C9-N10-H24 -70° | 9.24 |

C=C[C@H]1[C@@H](NO)[C@H](C(C)=O)[C@@H]2C[C@H](NC)[C@@H](C(=O)OC)[C@H]12

| conformer | shape | relative energy (kJ/mol) |
| --- | --- | --- |
| 1 | C1-C2-C3-C4 -108°; C3-C4-N5-O6 86°; C4-N5-O6-H28 -124°; C4-C7-C8-C9 171°; C12-C13-N14-C15 74° | 0.00 |
| 2 | C1-C2-C3-C4 -123°; C3-C4-N5-O6 169°; C4-N5-O6-H28 123°; C4-C7-C8-C9 157°; C12-C13-N14-C15 70° | 3.03 |
| 3 | C1-C2-C3-C4 117°; C3-C4-N5-O6 -174°; C4-N5-O6-H28 -134°; C4-C7-C8-C9 158°; C12-C13-N14-C15 167° | 5.20 |
| 4 | C1-C2-C3-C4 -99°; C3-C4-N5-O6 -57°; C4-N5-O6-H28 -121°; C4-C7-C8-C9 154°; C12-C13-N14-C15 167° | 5.70 |
| 5 | C1-C2-C3-C4 -115°; C3-C4-N5-O6 -170°; C4-N5-O6-H28 -133°; C4-C7-C8-C9 28°; C12-C13-N14-C15 68° | 7.57 |